Reaction enthalpies from bond strengths (calculated, isolated molecules, 298.15 K, bond dissociation enthalpies in kJ/mol, ±1.8 kJ/mol):

CSC=NN + ammonia, N -> NC=NN + methanethiol, CS
Broken: C-S in CSC=NN 332.2, N-H in ammonia, N 448.6
Formed: C-N in NC=NN 415.1, S-H in methanethiol, CS 360.3
ΔH = 780.8 - 775.4 = 5.4 kJ/mol

N#CCC=[O+][O-] + hydrogen peroxide, OO -> water, O + N#CC(O)C=[O+][O-]
Broken: H-C in N#CCC=[O+][O-] 272.3, O-O in hydrogen peroxide, OO 209.5
Formed: H-O in water, O 496.4, C-O in N#CC(O)C=[O+][O-] 231.5
ΔH = 481.8 - 727.9 = -246.1 kJ/mol

NCc1cnc[nH]1 + hydrogen, [H][H] -> ammonia, N + Cc1cnc[nH]1
Broken: N-C in NCc1cnc[nH]1 306.5, H-H in hydrogen, [H][H] 435.4
Formed: N-H in ammonia, N 448.6, C-H in Cc1cnc[nH]1 369.2
ΔH = 741.9 - 817.8 = -75.9 kJ/mol